**Calculated bond dissociation enthalpy by substituent (gas phase, 298.15 K, from a machine-learned potential, ±0.5 kcal/mol)**

substituent: molecule, product, bond dissociation enthalpy (kcal/mol)
aminomethyl: CCCCc1cccc(CN)c1, [CH2]CC + [CH2]c1cccc(CN)c1, 77.1
phenyl: CCCCc1cccc(-c2ccccc2)c1, [CH2]CC + [CH2]c1cccc(-c2ccccc2)c1, 77.4
acetyl: CCCCc1cccc(C(C)=O)c1, [CH2]CC + [CH2]c1cccc(C(C)=O)c1, 77.6
fluoro: CCCCc1cccc(F)c1, [CH2]CC + [CH2]c1cccc(F)c1, 77.4
nitro: CCCCc1cccc([N+](=O)[O-])c1, [CH2]CC + [CH2]c1cccc([N+](=O)[O-])c1, 78.0
ethynyl: C#Cc1cccc(CCCC)c1, C#Cc1cccc([CH2])c1 + [CH2]CC, 77.5
acetamido: CCCCc1cccc(NC(C)=O)c1, [CH2]CC + [CH2]c1cccc(NC(C)=O)c1, 77.5
cyano: CCCCc1cccc(C#N)c1, [CH2]CC + [CH2]c1cccc(C#N)c1, 77.9
trifluoromethyl: CCCCc1cccc(C(F)(F)F)c1, [CH2]CC + [CH2]c1cccc(C(F)(F)F)c1, 77.6
bromo: CCCCc1cccc(Br)c1, [CH2]CC + [CH2]c1cccc(Br)c1, 77.5
carboxy: CCCCc1cccc(C(=O)O)c1, [CH2]CC + [CH2]c1cccc(C(=O)O)c1, 77.7
carbamoyl: CCCCc1cccc(C(N)=O)c1, [CH2]CC + [CH2]c1cccc(C(N)=O)c1, 77.6
tert-butyl: CCCCc1cccc(C(C)(C)C)c1, [CH2]CC + [CH2]c1cccc(C(C)(C)C)c1, 77.1
isopropyl: CCCCc1cccc(C(C)C)c1, [CH2]CC + [CH2]c1cccc(C(C)C)c1, 77.2
hydroxymethyl: CCCCc1cccc(CO)c1, [CH2]CC + [CH2]c1cccc(CO)c1, 77.3
vinyl: C=Cc1cccc(CCCC)c1, [CH2]c1cccc(C=C)c1 + [CH2]CC, 77.1
methoxy: CCCCc1cccc(OC)c1, [CH2]CC + [CH2]c1cccc(OC)c1, 77.1
methoxycarbonyl: CCCCc1cccc(C(=O)OC)c1, [CH2]CC + [CH2]c1cccc(C(=O)OC)c1, 77.7
mercapto: CCCCc1cccc(S)c1, [CH2]CC + [CH2]c1cccc(S)c1, 77.4
chloro: CCCCc1cccc(Cl)c1, [CH2]CC + [CH2]c1cccc(Cl)c1, 77.5
methylthio: CCCCc1cccc(SC)c1, [CH2]CC + [CH2]c1cccc(SC)c1, 76.4
ethyl: CCCCc1cccc(CC)c1, [CH2]CC + [CH2]c1cccc(CC)c1, 77.2
benzyl: CCCCc1cccc(Cc2ccccc2)c1, [CH2]CC + [CH2]c1cccc(Cc2ccccc2)c1, 77.6
cyclopropyl: CCCCc1cccc(C2CC2)c1, [CH2]CC + [CH2]c1cccc(C2CC2)c1, 77.1
methylsulfonyl: CCCCc1cccc(S(C)(=O)=O)c1, [CH2]CC + [CH2]c1cccc(S(C)(=O)=O)c1, 77.8
hydroxy: CCCCc1cccc(O)c1, [CH2]CC + [CH2]c1cccc(O)c1, 77.2
formyl: CCCCc1cccc(C=O)c1, [CH2]CC + [CH2]c1cccc(C=O)c1, 77.6
acetoxy: CCCCc1cccc(OC(C)=O)c1, [CH2]CC + [CH2]c1cccc(OC(C)=O)c1, 77.6
methyl: CCCCc1cccc(C)c1, [CH2]CC + [CH2]c1cccc(C)c1, 77.1
dimethylamino: CCCCc1cccc(N(C)C)c1, [CH2]CC + [CH2]c1cccc(N(C)C)c1, 77.4
amino: CCCCc1cccc(N)c1, [CH2]CC + [CH2]c1cccc(N)c1, 77.2

cyano: N#CCC(N)C#N, N#CC[CH]N + [C]#N, 109.0
dimethylamino: CN(C)CC(N)C#N, CN(C)C[CH]N + [C]#N, 110.2
allyl: C=CCCC(N)C#N, C=CCC[CH]N + [C]#N, 113.5
trifluoromethyl: N#CC(N)CC(F)(F)F, [C]#N + N[CH]CC(F)(F)F, 108.0
2-thienyl: N#CC(N)Cc1cccs1, [C]#N + N[CH]Cc1cccs1, 111.7
dimethylphosphino: CP(C)CC(N)C#N, CP(C)C[CH]N + [C]#N, 110.9
aminomethyl: N#CC(N)CCN, [C]#N + N[CH]CCN, 114.0
methylthio: CSCC(N)C#N, CSC[CH]N + [C]#N, 110.0
chloro: N#CC(N)CCl, [C]#N + N[CH]CCl, 107.3
4-chlorophenyl: N#CC(N)Cc1ccc(Cl)cc1, [C]#N + N[CH]Cc1ccc(Cl)cc1, 112.3
4-methoxyphenyl: COc1ccc(CC(N)C#N)cc1, COc1ccc(C[CH]N)cc1 + [C]#N, 112.9
4-methylphenyl: Cc1ccc(CC(N)C#N)cc1, Cc1ccc(C[CH]N)cc1 + [C]#N, 112.8
methoxymethyl: COCCC(N)C#N, COCC[CH]N + [C]#N, 112.1
carboxy: N#CC(N)CC(=O)O, [C]#N + N[CH]CC(=O)O, 110.5
methyl: CCC(N)C#N, CC[CH]N + [C]#N, 113.4
4-cyanophenyl: N#Cc1ccc(CC(N)C#N)cc1, N#Cc1ccc(C[CH]N)cc1 + [C]#N, 111.7
4-pyridyl: N#CC(N)Cc1ccncc1, [C]#N + N[CH]Cc1ccncc1, 111.9
chloromethyl: N#CC(N)CCCl, [C]#N + N[CH]CCCl, 112.0
H: CC(N)C#N, C[CH]N + [C]#N, 112.4
isopropyl: CC(C)CC(N)C#N, CC(C)C[CH]N + [C]#N, 112.4

methoxycarbonyl: COC(=O)COCOCC(F)(F)F, COC(=O)COCO[CH]C(F)(F)F + [H], 97.5
chloromethyl: FC(F)(F)COCOCCCl, FC(F)(F)[CH]OCOCCCl + [H], 97.6
chloro: FC(F)(F)COCOCCl, FC(F)(F)[CH]OCOCCl + [H], 97.5
dimethylphosphino: CP(C)COCOCC(F)(F)F, CP(C)COCO[CH]C(F)(F)F + [H], 96.8
4-cyanophenyl: N#Cc1ccc(COCOCC(F)(F)F)cc1, N#Cc1ccc(COCO[CH]C(F)(F)F)cc1 + [H], 97.0
bromo: FC(F)(F)COCOCBr, FC(F)(F)[CH]OCOCBr + [H], 97.6
H: COCOCC(F)(F)F, COCO[CH]C(F)(F)F + [H], 96.6